Isomers (calculated, gas phase, 298.15 K)

C10H16O (±0.2 kcal/mol)

isomer: ΔH relative to the lowest isomer listed (kcal/mol)
CC[C@@H]1C=CCC[C@H]1C(C)=O: 0.0
CC[C@@H]1C=CCC[C@@H]1C(C)=O: 1.0

C12H12N2O5S (±0.9 kcal/mol)

CC(=O)c1ccc(S(C)(=O)=O)nc1COc1ncco1: 0.0
NS(=O)(=O)c1c(/C=N/O)c(O)cc2cc(CO)ccc12: 10.3

C4H5NO4 (±0.4 kcal/mol)

N#C[C@@H](O)C(=O)OCO: 0.0
O=CCCC(=O)[N+](=O)[O-]: 62.1

C9H16BrN3O4S (±0.3 kcal/mol)

CN[C@@H](O)ON(C#N)[C@@H]1OC[C@@](Br)(CCO)CS1: 1.3
CN[C@@H](O)ON(C#N)[C@H]1OC[C@](Br)(CCO)CS1: 0.4
CN[C@@H](O)ON(C#N)[C@@H]1OC[C@](Br)(CCO)CS1: 1.3
CN[C@@H](O)ON(C#N)[C@H]1OC[C@@](Br)(CCO)CS1: 0.0